Distorted molecules: computed positions (Å), displacements from the relaxed shape (Å), forces (eV/Å, ±0.009) and work on the way back, half of force times distance (eV); atoms in the order of the SMILES, hydrogens last

**C#CCO/C=C\CC**

atom x y z dx dy dz Fx Fy Fz work
C1 0.558 -2.519 2.335 -0.017 -0.057 -0.007 0.792 6.739 0.315 0.200
C2 0.708 -1.250 2.397 0.050 0.011 0.009 -1.480 -7.726 -0.435 0.081
C3 0.699 0.161 2.422 -0.048 -0.040 0.000 2.521 2.138 -0.536 0.103
O4 0.613 0.807 1.161 0.051 0.020 0.014 -2.788 -0.885 -1.358 0.089
C5 -0.741 0.618 0.619 -0.025 -0.054 -0.050 4.421 0.627 4.130 0.175
C6 -1.005 0.823 -0.590 -0.007 0.036 0.037 -1.802 -0.449 -5.970 0.112
C7 -0.057 0.932 -1.730 -0.066 -0.033 -0.012 1.521 3.439 -0.363 0.105
C8 -0.048 -0.112 -2.764 0.037 0.034 -0.004 -3.621 -2.342 1.667 0.110
H9 0.503 -3.560 2.274 -0.002 -0.039 -0.025 0.012 -0.803 -0.022 -0.016
H10 0.011 0.622 3.088 -0.001 0.026 -0.041 -0.780 -0.014 0.804 0.016
H11 1.715 0.477 2.704 -0.021 -0.030 -0.048 -0.320 -0.051 0.513 0.008
H12 -1.444 0.468 1.354 0.038 -0.046 -0.066 -1.436 -0.421 1.592 0.070
H13 -2.045 0.692 -0.931 -0.001 -0.037 -0.032 0.313 0.186 0.532 0.012
H14 -0.212 1.928 -2.300 -0.061 -0.002 -0.095 0.108 -1.178 1.130 0.056
H15 0.963 0.972 -1.361 -0.045 -0.018 -0.076 0.098 0.363 0.401 0.021
H16 -1.078 -0.176 -3.168 0.005 0.011 0.028 0.507 -0.103 -0.308 0.004
H17 0.091 -1.074 -2.253 -0.031 0.041 0.055 0.258 0.003 -0.396 0.015
H18 0.631 0.007 -3.521 0.004 -0.006 0.048 1.675 0.477 -1.696 0.039

Sum of the work: 1.201 eV. Energy above the relaxed shape: 1.213 eV

**N#CC1=CCC[C@@H]1c1ccc(C#N)cc1**

atom x y z dx dy dz Fx Fy Fz work
N1 -0.784 -1.902 -2.956 0.004 0.003 0.045 -0.900 -2.371 -0.927 0.026
C2 -0.383 -0.897 -2.607 0.027 -0.014 0.001 0.737 1.934 1.013 0.003
C3 0.058 0.338 -2.075 0.022 -0.029 0.008 0.036 1.038 -0.047 0.015
C4 0.812 1.228 -2.744 -0.006 -0.014 -0.017 -0.365 0.106 0.163 0.001
C5 0.983 2.488 -1.946 -0.047 0.005 -0.036 2.350 -1.389 1.588 0.087
C6 0.554 2.061 -0.513 -0.027 0.013 -0.007 0.920 -0.432 0.122 0.016
C7 -0.414 0.908 -0.723 -0.001 0.022 0.007 0.731 -1.654 -0.163 0.019
C8 -0.399 -0.165 0.375 0.011 -0.031 -0.003 -2.451 2.774 -0.710 0.055
C9 -1.501 -0.220 1.238 -0.014 0.004 -0.019 1.630 -2.587 2.135 0.037
C10 -1.476 -1.161 2.352 0.003 -0.025 0.049 -0.242 2.218 -2.923 0.100
C11 -0.393 -1.986 2.467 -0.012 -0.007 -0.005 1.363 -0.077 -0.340 0.007
C12 -0.371 -2.914 3.545 -0.008 0.008 -0.007 0.121 -0.541 0.520 0.004
N13 -0.383 -3.652 4.440 -0.036 0.027 0.011 0.030 0.113 -0.179 0.000
C14 0.717 -1.881 1.587 0.016 0.024 -0.005 -1.229 0.679 -0.353 0.001
C15 0.684 -0.945 0.525 0.003 0.041 -0.031 1.498 -2.785 1.898 0.084
H16 1.200 1.085 -3.745 -0.005 -0.011 -0.020 -0.033 -0.017 0.113 0.001
H17 2.046 2.813 -1.935 -0.015 -0.021 -0.001 -0.575 -0.121 -0.108 -0.006
H18 0.434 3.303 -2.268 0.027 0.011 0.035 -1.301 1.455 -0.972 0.027
H19 1.415 1.672 0.077 -0.025 0.010 0.034 -0.367 0.321 -0.590 0.004
H20 0.114 2.843 0.085 -0.029 -0.011 0.006 -0.154 0.373 0.014 0.000
H21 -1.400 1.294 -0.836 0.030 0.020 -0.004 -0.976 0.135 -0.116 0.013
H22 -2.336 0.403 1.149 0.006 -0.021 0.028 -0.951 0.871 -0.361 0.017
H23 -2.305 -1.209 3.009 0.010 -0.006 0.027 -0.530 -0.115 0.551 -0.005
H24 1.528 -2.558 1.730 -0.016 0.010 0.006 0.507 -0.220 -0.035 0.005
H25 1.525 -0.946 -0.142 0.007 -0.007 -0.013 0.154 0.293 -0.293 -0.001

Sum of the work: 0.510 eV. Energy above the relaxed shape: 0.513 eV